# Computed bond dissociation enthalpies (isolated molecules, 298.15 K, ±0.5 kcal/mol)

## CC(=O)c1coc(N)n1

bond  radicals formed             bond dissociation enthalpy (kcal/mol)
C-C   [CH3] + Nc1nc([C]=O)co1     87.5
N-H   CC(=O)c1coc([NH])n1 + [H]   89.9
C-H   [CH2]C(=O)c1coc(N)n1 + [H]  95.7
C-C   C[C]=O + Nc1n[c]co1         105.3
C-N   CC(=O)c1co[c]n1 + [NH2]     115.9
C-H   CC(=O)c1[c]oc(N)n1 + [H]    122.8

## CC(=O)c1coc(S)n1

bond  radicals formed             bond dissociation enthalpy (kcal/mol)
S-H   CC(=O)c1coc([S])n1 + [H]    80.6
C-C   [CH3] + O=[C]c1coc(S)n1     87.9
C-S   CC(=O)c1co[c]n1 + [SH]      94.0
C-H   [CH2]C(=O)c1coc(S)n1 + [H]  95.7
C-C   C[C]=O + Sc1n[c]co1         105.1
C-H   CC(=O)c1[c]oc(S)n1 + [H]    122.9

## CC(=O)c1nc(C(=O)O)co1

bond  radicals formed                  bond dissociation enthalpy (kcal/mol)
C-C   [CH3] + O=[C]c1nc(C(=O)O)co1     89.9
C-H   [CH2]C(=O)c1nc(C(=O)O)co1 + [H]  95.7
C-C   C[C]=O + O=C(O)c1co[c]n1         103.3
C-O   CC(=O)c1nc([C]=O)co1 + [OH]      109.7
C-C   CC(=O)c1n[c]co1 + O=[C]O         110.6
O-H   CC(=O)c1nc(C([O])=O)co1 + [H]    111.0
C-H   CC(=O)c1nc(C(=O)O)[c]o1 + [H]    122.6

## CC(=O)c1nc(C(C)(C)C)co1

bond  radicals formed                    bond dissociation enthalpy (kcal/mol)
C-C   C[C](C)c1coc(C(C)=O)n1 + [CH3]     77.7
C-C   [CH3] + CC(C)(C)c1coc([C]=O)n1     89.0
C-H   [CH2]C(=O)c1nc(C(C)(C)C)co1 + [H]  95.7
C-H   [CH2]C(C)(C)c1coc(C(C)=O)n1 + [H]  102.9
C-C   C[C]=O + CC(C)(C)c1co[c]n1         102.9
C-C   CC(=O)c1n[c]co1 + C[C](C)C         109.2
C-H   CC(=O)c1nc(C(C)(C)C)[c]o1 + [H]    121.0

## CC(=O)c1nc(C(F)(F)F)co1

bond  radicals formed                    bond dissociation enthalpy (kcal/mol)
C-C   [CH3] + O=[C]c1nc(C(F)(F)F)co1     90.2
C-H   [CH2]C(=O)c1nc(C(F)(F)F)co1 + [H]  95.7
C-C   C[C]=O + FC(F)(F)c1co[c]n1         103.8
C-C   CC(=O)c1n[c]co1 + F[C](F)F         114.5
C-H   CC(=O)c1nc(C(F)(F)F)[c]o1 + [H]    122.8
C-F   CC(=O)c1nc([C](F)F)co1 + [F]       123.8

## CC(=O)c1nc(C(N)=O)co1

bond  radicals formed                  bond dissociation enthalpy (kcal/mol)
C-C   [CH3] + NC(=O)c1coc([C]=O)n1     89.2
C-H   [CH2]C(=O)c1nc(C(N)=O)co1 + [H]  95.9
C-C   C[C]=O + NC(=O)c1co[c]n1         103.0
C-N   CC(=O)c1nc([C]=O)co1 + [NH2]     103.5
C-C   CC(=O)c1n[c]co1 + N[C]=O         109.6
N-H   CC(=O)c1nc(C([NH])=O)co1 + [H]   115.6
C-H   CC(=O)c1nc(C(N)=O)[c]o1 + [H]    123.0